Binding of pairs of molecules (computed, gas phase, best geometry found, against the relaxed molecules far apart, ±0.004 eV)

| pair | energy gained on contact (eV) | closest contact |
| --- | --- | --- |
| chloromethane, CCl with [SiH4] | 0.077 | H···H 2.78 Å |

10
CCl and [SiH4], energy gained on contact 0.077 eV
C -0.39 -1.36 -1.36
Cl -0.64 0.31 -1.90
H -0.75 -2.03 -2.14
H 0.67 -1.51 -1.19
H -0.95 -1.51 -0.44
Si 0.41 1.22 1.40
H 0.32 2.50 0.67
H 0.84 1.48 2.79
H 1.40 0.34 0.75
H -0.90 0.56 1.42